Computed positions (Å), relaxed molecules. Atoms in no particular order

| atom | x (Å) | y (Å) | z (Å) |
| --- | --- | --- | --- |
| H1 | -1.060 | -2.216 | -1.774 |
| C2 | -0.838 | -0.738 | -0.202 |
| N3 | 0.970 | 1.004 | -0.189 |
| H4 | 0.864 | 1.242 | -1.156 |
| H5 | 0.515 | -2.255 | -0.968 |
| H6 | -2.384 | 0.760 | 0.086 |
| H7 | 0.300 | -0.608 | 2.549 |
| C8 | 0.232 | 0.057 | 0.476 |
| C9 | 1.877 | 1.581 | 0.664 |
| C10 | -1.966 | 0.155 | -0.717 |
| H11 | -2.765 | -0.446 | -1.153 |
| C12 | 1.722 | 0.998 | 1.895 |
| C13 | 0.681 | 0.034 | 1.775 |
| H14 | 2.548 | 2.349 | 0.325 |
| H15 | 2.287 | 1.235 | 2.778 |
| C16 | -0.275 | -1.601 | -1.332 |
| H17 | -1.248 | -1.400 | 0.562 |
| H18 | 0.143 | -0.979 | -2.125 |
| H19 | -1.604 | 0.831 | -1.493 |

SMILES: CC(C)c1ccc[nH]1


| atom | x (Å) | y (Å) | z (Å) |
| --- | --- | --- | --- |
| C1 | 0.255 | 1.214 | -0.445 |
| S2 | 2.170 | 3.200 | -1.615 |
| H3 | -0.040 | 2.233 | -0.660 |
| C4 | -0.487 | -1.022 | 0.457 |
| H5 | 3.389 | 3.481 | -2.081 |
| H6 | 0.487 | -1.458 | 0.296 |
| N7 | 2.547 | 1.580 | -1.259 |
| H8 | -2.571 | -1.528 | -0.121 |
| H9 | -0.752 | -2.258 | 2.286 |
| H10 | -1.872 | -0.826 | 2.182 |
| H11 | -1.655 | 0.787 | 0.269 |
| C12 | -1.249 | -1.535 | 1.658 |
| C13 | 1.622 | 0.839 | -0.757 |
| H14 | 1.935 | -0.180 | -0.554 |
| C15 | -0.663 | 0.386 | 0.085 |
| H16 | -1.452 | -2.962 | -0.028 |
| C17 | -1.666 | -1.953 | 0.287 |

SMILES: S/N=C\C=C/C1CC1


| atom | x (Å) | y (Å) | z (Å) |
| --- | --- | --- | --- |
| O1 | 1.949 | -2.184 | 0.936 |
| C2 | -1.127 | 0.299 | -0.060 |
| H3 | 0.593 | -2.861 | -1.656 |
| C4 | 3.371 | -0.291 | 1.252 |
| C5 | -2.446 | 1.404 | 1.635 |
| H6 | -0.964 | -0.095 | 2.043 |
| C7 | -1.775 | 1.039 | -1.042 |
| H8 | -0.203 | -1.640 | 0.111 |
| H9 | -1.518 | 0.883 | -2.079 |
| C10 | -1.468 | 0.486 | 1.280 |
| O11 | -0.014 | -0.882 | -1.785 |
| H12 | -3.253 | 2.538 | -1.452 |
| C13 | -3.090 | 2.149 | 0.652 |
| H14 | -2.708 | 1.535 | 2.675 |
| C15 | -2.753 | 1.965 | -0.684 |
| H16 | 3.365 | -0.312 | 2.339 |
| C17 | 2.131 | -0.994 | 0.755 |
| H18 | 3.442 | 0.741 | 0.916 |
| H19 | -3.852 | 2.865 | 0.926 |
| H20 | 1.890 | -1.694 | -1.966 |
| H21 | 4.242 | -0.845 | 0.913 |
| H22 | 1.430 | 0.780 | 0.002 |
| C23 | 0.847 | -1.936 | -2.176 |
| N24 | 1.231 | -0.200 | 0.106 |
| H25 | 0.715 | -2.063 | -3.247 |
| C26 | -0.035 | -0.687 | -0.397 |

SMILES: CO[C@@H](NC(C)=O)c1ccccc1